# Enthalpies of homolysis (calculated, isolated molecules, 298.15 K, some bonds left out, machine-learned potential, ±0.5 kcal/mol)

## CC(=O)c1cnnn1C

bond  radicals formed            enthalpy of homolysis (kcal/mol)
C-C   [CH3] + Cn1nncc1[C]=O      87.4
C-H   [CH2]n1nncc1C(C)=O + [H]   95.4
C-N   CC(=O)C1=CN=N[N]1 + [CH3]  96.1
C-H   [CH2]C(=O)c1cnnn1C + [H]   96.6
C-C   C[C]=O + Cn1[c]cnn1        107.1
C-H   CC(=O)c1[c]nnn1C + [H]     118.6

## COC1(F)CCC1(O)O

bond  radicals formed            enthalpy of homolysis (kcal/mol)
C-O   C[O] + OC1(O)CC[C]1F       96.9
C-H   [CH2]OC1(F)CCC1(O)O + [H]  99.3
C-O   COC1(F)CC[C]1O + [OH]      101.0
C-H   COC1(F)[CH]CC1(O)O + [H]   102.3
C-H   COC1(F)C[CH]C1(O)O + [H]   103.3
C-F   CO[C]1CCC1(O)O + [F]       119.1

## O=C(C=CCBr)CO

bond  radicals formed          enthalpy of homolysis (kcal/mol)
C-Br  [CH2]C=CC(=O)CO + [Br]   52.1
C-H   O=C([CH]O)C=CCBr + [H]   79.4
C-H   O=C(C=C[CH]Br)CO + [H]   81.9
C-C   O=[C]C=CCBr + [CH2]O     82.4
C-O   [CH2]C(=O)C=CCBr + [OH]  89.7
C-C   O=[C]CO + [CH]=CCBr      99.0
C-C   [CH]=CC(=O)CO + [CH2]Br  100.4
O-H   [O]CC(=O)C=CCBr + [H]    108.2
C-H   O=C(C=[C]CBr)CO + [H]    108.4
C-H   O=C([C]=CCBr)CO + [H]    110.2

## C=CCOC(=O)C(C)O

bond  radicals formed            enthalpy of homolysis (kcal/mol)
C-O   [CH2]C=C + CC(O)C([O])=O   76.4
C-C   C=CCOC(=O)[CH]O + [CH3]    76.4
C-H   C=CCOC(=O)[C](C)O + [H]    82.2
C-H   C=C[CH]OC(=O)C(C)O + [H]   83.8
C-O   C=CCOC(=O)[CH]C + [OH]     89.7
C-C   C=CCO[C]=O + C[CH]O        90.2
C-C   [CH]=C + [CH2]OC(=O)C(C)O  100.1
C-O   C=CC[O] + CC(O)[C]=O       101.4
C-H   [CH2]C(O)C(=O)OCC=C + [H]  102.9
C-H   C=[C]COC(=O)C(C)O + [H]    109.9
O-H   C=CCOC(=O)C(C)[O] + [H]    110.1
C-H   [CH]=CCOC(=O)C(C)O + [H]   112.0

## CC1CCC(Cl)C1

bond  radicals formed         enthalpy of homolysis (kcal/mol)
C-Cl  CC1C[CH]CC1 + [Cl]      83.0
C-C   [CH3] + ClC1C[CH]CC1    86.4
C-H   C[C]1CCC(Cl)C1 + [H]    94.7
C-H   CC1CC[C](Cl)C1 + [H]    94.7
C-H   CC1C[CH]C(Cl)C1 + [H]   95.3
C-H   CC1[CH]C(Cl)CC1 + [H]   95.6
C-H   CC1[CH]CC(Cl)C1 + [H]   96.9
C-H   [CH2]C1CCC(Cl)C1 + [H]  101.7

## C#CC=CB(O)O

bond  radicals formed      enthalpy of homolysis (kcal/mol)
C-H   C#C[C]=CB(O)O + [H]  100.2
C-H   C#CC=[C]B(O)O + [H]  108.6
O-H   C#CC=CB([O])O + [H]  117.6
C-B   [CH]=CC#C + O[B]O    120.0
C-H   [C]#CC=CB(O)O + [H]  131.0
C-C   [C]#C + [CH]=CB(O)O  137.7
B-O   C#CC=C[B]O + [OH]    149.9

## CN(CC(=O)O)N=O

bond  radicals formed           enthalpy of homolysis (kcal/mol)
N-N   C[N]CC(=O)O + [N]=O       44.2
C-N   C[N]N=O + [CH2]C(=O)O     63.2
C-N   [CH3] + O=N[N]CC(=O)O     70.2
C-C   [CH2]N(C)N=O + O=[C]O     79.8
C-H   CN([CH]C(=O)O)N=O + [H]   84.6
C-H   [CH2]N(CC(=O)O)N=O + [H]  91.4
C-O   CN(C[C]=O)N=O + [OH]      109.5
O-H   CN(CC([O])=O)N=O + [H]    111.2

## NC(=O)c1ccc[nH]1

bond  radicals formed            enthalpy of homolysis (kcal/mol)
N-H   NC(=O)C1=CC=C[N]1 + [H]    95.3
C-N   [NH2] + O=[C]c1ccc[nH]1    99.5
N-H   [NH]C(=O)c1ccc[nH]1 + [H]  110.9
C-C   N[C]=O + [c]1ccc[nH]1      112.7
C-H   NC(=O)c1[c]cc[nH]1 + [H]   118.7
C-H   NC(=O)c1cc[c][nH]1 + [H]   119.9